# Reaction energies (computed, gas phase, 298.15 K, ±2 to 5 kJ/mol)

| reaction | heat of reaction (kJ/mol) | ΔG (kJ/mol) | log10 K |
| --- | --- | --- | --- |
| CNC1(C)CCC([N+](=O)[O-])CC1C=O + NO (hydroxylamine) ⇌ CNC1(C)CCC([N+](=O)[O-])CC1C=NO + O (water) | -50 | -47 | 8.1 |
| CNC1(C)CCC([N+](=O)[O-])CC1C=O + ClCl (chlorine) ⇌ CNC1(C)C(Cl)CC([N+](=O)[O-])CC1C=O + Cl (hydrogen chloride) | -120 | -118 | 20.7 |
| CNC1(C)CCCO1 + ClCl (chlorine) ⇌ CC1(NCCl)CCCO1 + Cl (hydrogen chloride) | -133 | -132 | 23.1 |
| CNC1(C)CCCO1 + ClCl (chlorine) ⇌ CNC1(C)CCC(Cl)O1 + Cl (hydrogen chloride) | -153 | -151 | 26.5 |
| CNC1(C)ONCC1Br + ClCl (chlorine) ⇌ CNC1(C)ONCC1(Cl)Br + Cl (hydrogen chloride) | -98 | -93 | 16.3 |
| CNC1(C)ONCC1Br + N (ammonia) ⇌ CNC1(C)ONCC1N + Br (hydrogen bromide) | 11 | 15 | -2.6 |
| CNC1(C=Cc2ccccc2[N+](=O)[O-])OCCC1NCO + O (water) ⇌ CNC1(C(O)Cc2ccccc2[N+](=O)[O-])OCCC1NCO | -47 | 4 | -0.7 |
| CNC1(C=Cc2ccccc2[N+](=O)[O-])OCCC1NCO + Cl (hydrogen chloride) ⇌ CNC1(C(Cl)Cc2ccccc2[N+](=O)[O-])OCCC1NCO | -47 | -2 | 0.4 |
| CNC1(CN)CCCNC1 + C (methane) ⇌ CN (methylamine) + CNC1(C)CCCNC1 | 17 | 9 | -1.6 |
| CNC1(CN)CCCNC1 + ClCl (chlorine) ⇌ CNC1(CN)CCCNC1Cl + Cl (hydrogen chloride) | -159 | -154 | 27.0 |
| CNC1(CO)C(Br)SC1(O)O + C (methane) ⇌ CNC1(C)C(Br)SC1(O)O + CO (methanol) | 34 | 24 | -4.2 |
| CNC1(CO)C(Br)SC1(O)O + OO (hydrogen peroxide) ⇌ CNC1(CO)C(Br)S(=O)C1(O)O + O (water) | -220 | -212 | 37.2 |
| CNC1(N)CCC1 + [H][H] (hydrogen) ⇌ CCC(C)(N)NC | -140 | -109 | 19.1 |
| CNC1(N)CCC1 + ClCl (chlorine) ⇌ NC1(NCCl)CCC1 + Cl (hydrogen chloride) | -141 | -138 | 24.1 |
| CNC1(N)CCC1Cl + ClCl (chlorine) ⇌ CNC1(N)CC(Cl)C1Cl + Cl (hydrogen chloride) | -126 | -124 | 21.8 |
| CNC1(N)CCC1Cl + [H][H] (hydrogen) ⇌ CCC(N)(CCl)NC | -128 | -97 | 17.0 |